Computed conformers of C=CC/C=C\C(=O)OCC(C)C (isolated molecules, atoms numbered as in the SMILES, hydrogens last, ±0.4 kJ/mol)

conformer: shape | ΔE (kJ/mol)
- 1: C1-C2-C3-C4 115°; C2-C3-C4-C5 93°; C4-C5-C6-O7 -13°; C5-C6-O8-C9 -179°; C6-O8-C9-C10 84° | 0.00
- 2: C1-C2-C3-C4 115°; C2-C3-C4-C5 92°; C4-C5-C6-O7 -12°; C5-C6-O8-C9 -180°; C6-O8-C9-C10 179° | 0.23
- 3: C1-C2-C3-C4 -115°; C2-C3-C4-C5 -95°; C4-C5-C6-O7 13°; C5-C6-O8-C9 180°; C6-O8-C9-C10 179° | 1.53
- 4: C1-C2-C3-C4 -116°; C2-C3-C4-C5 105°; C4-C5-C6-O7 -3°; C5-C6-O8-C9 -180°; C6-O8-C9-C10 84° | 2.32
- 5: C1-C2-C3-C4 -116°; C2-C3-C4-C5 105°; C4-C5-C6-O7 -4°; C5-C6-O8-C9 179°; C6-O8-C9-C10 179° | 2.42